## Vibrations of NNc1cc(/C=N/O)nnc1/C=N/[C@@H]1C[C@@H]2CCCC[C@H]2O1, C14H20N6O2, calculated (isolated molecules, harmonic)

Vibrational wavenumbers, cm⁻¹: 17, 23, 32, 56, 61, 99, 112, 138, 144, 149, 184, 204, 223, 252, 257, 273, 282, 319, 335, 350, 388, 420, 424, 432, 442, 463, 493, 494, 514, 568, 590, 608, 636, 657, 684, 693, 719, 788, 803, 805, 849, 850, 877, 879, 899, 912, 936, 941, 956, 970, 982, 997, 1026, 1029, 1041, 1055, 1070, 1079, 1091, 1121, 1126, 1141, 1156, 1172, 1180, 1200, 1212, 1234, 1245, 1271, 1273, 1278, 1287, 1307, 1323, 1326, 1335, 1340, 1348, 1352, 1374, 1375, 1383, 1393, 1409, 1412, 1431, 1441, 1484, 1491, 1493, 1499, 1502, 1509, 1538, 1618, 1624, 1678, 1682, 1705, 2948, 3011, 3022, 3025, 3030, 3042, 3055, 3068, 3078, 3083, 3088, 3098, 3120, 3126, 3155, 3242, 3458, 3492, 3580, 3842
Zero-point energy: 219.3 kcal/mol
Entropy at 298.15 K (vibrations below 60 cm^-1 counted as 60): 610.7 J/(mol K)
Rotational constants (GHz): 0.669, 0.103, 0.095